## Acidities (computed, isolated molecules, 298.15 K, ±0.5 kcal/mol)

### C#CCCC(=O)OC(=O)CS(C)(=O)=O

| ion formed | atom | deprotonation enthalpy (kcal/mol) |
| --- | --- | --- |
| C#CCCC(=O)OC(=O)[CH-]S(C)(=O)=O | C | 327.1 |
| C#CC[CH-]C(=O)OC(=O)CS(C)(=O)=O | C | 339.8 |
| C#CCCC(=O)OC(=O)CS([CH2-])(=O)=O | C | 351.7 |
| [C-]#CCCC(=O)OC(=O)CS(C)(=O)=O | C | 356.9 |

### C#Cc1cscc1C=C

| ion formed | atom | deprotonation enthalpy (kcal/mol) |
| --- | --- | --- |
| [C-]#Cc1cscc1C=C | C | 368.2 |

### COC(=O)c1ccc(C(N)=O)o1

| ion formed | atom | deprotonation enthalpy (kcal/mol) |
| --- | --- | --- |
| COC(=O)c1ccc(C([NH-])=O)o1 | N | 351.8 |

### CC#CC1CCC(C#N)C1=O

| ion formed | atom | deprotonation enthalpy (kcal/mol) |
| --- | --- | --- |
| CC#CC1CC[C-](C#N)C1=O | C | 334.9 |
| CC#C[C-]1CCC(C#N)C1=O | C | 338.8 |